Enthalpies of isomers (calculated, gas phase, 298.15 K)

C8H12N2O3S (±3 kJ/mol):

isomer,enthalpy above the lowest of these (kJ/mol)
CS(=O)(=O)[C@H]1CC[C@@H](O)c2nc[nH]c21,0
NCc1cccc(S(=O)(=O)NCO)c1,50
CCc1cc(OC)nc(S(C)(=O)=O)n1,63
C[S@](=O)[C@@H](N)C(=O)NCc1ccco1,91
C[S@](=O)CNC(=O)[C@H](N)c1ccco1,109

C7H10O2 (±1.7 kJ/mol):

isomer,enthalpy above the lowest of these (kJ/mol)
C=CCCC(=O)CC=O,0
O=CC1=C[C@H](CCO)C1,83
OCC1=C[C@H]([C@H]2CO2)C1,184

C14H18FNO (±1.1 kJ/mol):

isomer,enthalpy above the lowest of these (kJ/mol)
C=C[C@H](OC/C=C/c1ccc(F)cc1)N(C)C,0
C=C[C@H](OC/C=C\c1ccc(F)cc1)N(C)C,8

C10H7NOS (±2 kJ/mol):

isomer,enthalpy above the lowest of these (kJ/mol)
O=Cc1ccc2ccc(S)nc2c1,0
O=Cc1ccc2ccc(S)cc2n1,11
O=Cc1ccc(-c2ccncc2)s1,52
CSc1cc2ccc(C#N)cc2o1,63